Electron affinities of radicals (computed, isolated molecules, 298.15 K, from a machine-learned potential, ±2 kJ/mol):

radical,anion,electron affinity (kJ/mol)
C#CC=C=C[CH]S(C)=O,C#CC=C=C[CH-]S(C)=O,189
C#CC=C=CCS([CH2])=O,C#CC=C=CCS([CH2-])=O,197
C#CCC=C=C[CH]C=O,C#CCC=C=C[CH-]C=O,198
[O]C(=CBr)CCCO,[O-]C(=CBr)CCCO,260
[C]#CCCC=C=C,[C-]#CCCC=C=C,291
[C]#CC=C=CC,[C-]#CC=C=CC,292
[C]#CCC=C=CCC=O,[C-]#CCC=C=CCC=O,306
[C]#CCC=C=CC=O,[C-]#CCC=C=CC=O,321
[C]#CC=C=CCS(C)=O,[C-]#CC=C=CCS(C)=O,339